# Conformers, calculated (gas phase, atoms numbered as in the SMILES, hydrogens last, ±0.1 kcal/mol)

## CO[C@]1(C(=O)c2nc(CCO)n[nH]2)CNCC[C@@H]2CCCC[C@H]21

conformer,shape,ΔE (kcal/mol)
1,C1-O2-C3-C4 65°; O2-C3-C4-O5 -139°; C3-C4-C6-N7 168°; N7-C8-C9-C10 37°; C8-C9-C10-O11 -68°; C17 on C18 equatorial; C3 on C23 equatorial; hydrogen bond O11-H···N7 2.08 Å; hydrogen bond N13-H···O2 2.08 Å,0.00
2,C1-O2-C3-C4 65°; O2-C3-C4-O5 -138°; C3-C4-C6-N7 166°; N7-C8-C9-C10 -163°; C8-C9-C10-O11 -65°; C17 on C18 equatorial; C3 on C23 equatorial; hydrogen bond O11-H···N12 2.12 Å; hydrogen bond N13-H···O2 2.07 Å,1.08
3,C1-O2-C3-C4 73°; O2-C3-C4-O5 -167°; C3-C4-C6-N7 -173°; N7-C8-C9-C10 33°; C8-C9-C10-O11 -68°; C17 on C18 equatorial; C3 on C23 equatorial; hydrogen bond O11-H···N7 2.08 Å; hydrogen bond N13-H···O2 2.12 Å,4.08
4,C1-O2-C3-C4 -76°; O2-C3-C4-O5 168°; C3-C4-C6-N7 176°; N7-C8-C9-C10 162°; C8-C9-C10-O11 66°; C17 on C18 equatorial; C3 on C23 equatorial; hydrogen bond O11-H···N12 2.14 Å; hydrogen bond N13-H···O2 2.08 Å; hydrogen bond N15-H···O5 2.28 Å,4.92
5,C1-O2-C3-C4 65°; O2-C3-C4-O5 -134°; C3-C4-C6-N7 164°; N7-C8-C9-C10 -163°; C8-C9-C10-O11 -65°; C17 on C18 equatorial; C3 on C23 equatorial; hydrogen bond O11-H···N12 2.13 Å; hydrogen bond N13-H···O2 2.09 Å,5.84

## CO[C@]1(C(=O)c2nc(CCO)n[nH]2)CNCC[C@@H]2CCCC[C@@H]21

conformer,shape,ΔE (kcal/mol)
1,C1-O2-C3-C4 69°; O2-C3-C4-O5 -100°; C3-C4-C6-N7 8°; N7-C8-C9-C10 -161°; C8-C9-C10-O11 -66°; C17 on C18 axial; C3 on C23 equatorial; hydrogen bond O11-H···N12 2.14 Å,0.00
2,C1-O2-C3-C4 60°; O2-C3-C4-O5 5°; C3-C4-C6-N7 -177°; N7-C8-C9-C10 35°; C8-C9-C10-O11 -67°; hydrogen bond O11-H···N7 2.07 Å; hydrogen bond N13-H···N15 1.92 Å,1.31
3,C1-O2-C3-C4 64°; O2-C3-C4-O5 -133°; C3-C4-C6-N7 161°; N7-C8-C9-C10 -66°; C8-C9-C10-O11 -58°; C17 on C18 axial; C3 on C23 equatorial; hydrogen bond N13-H···O2 2.10 Å; hydrogen bond N15-H···O5 2.11 Å,2.25
4,C1-O2-C3-C4 69°; O2-C3-C4-O5 -99°; C3-C4-C6-N7 6°; N7-C8-C9-C10 128°; C8-C9-C10-O11 -65°; C17 on C18 axial; C3 on C23 equatorial,2.58
5,C1-O2-C3-C4 59°; O2-C3-C4-O5 -137°; C3-C4-C6-N7 0°; N7-C8-C9-C10 68°; C8-C9-C10-O11 -179°; C17 on C18 axial; C3 on C23 equatorial,4.06

## O=S(=O)(NC1CCCC1)c1ccncn1

conformer,shape,ΔE (kcal/mol)
1,O1-S2-N4-C5 51°; S2-N4-C5-C6 163°; O1-S2-C10-C11 25°,0.00
2,O1-S2-N4-C5 39°; S2-N4-C5-C6 74°; O1-S2-C10-C11 20°,0.05
3,O1-S2-N4-C5 174°; S2-N4-C5-C6 79°; O1-S2-C10-C11 -112°,0.05
4,O1-S2-N4-C5 -179°; S2-N4-C5-C6 -87°; O1-S2-C10-C11 -109°,0.50
5,O1-S2-N4-C5 -154°; S2-N4-C5-C6 -151°; O1-S2-C10-C11 15°,1.31

## C=CCC[C@H](O)CN

conformer,shape,ΔE (kcal/mol)
1,C1-C2-C3-C4 -112°; C2-C3-C4-C5 -59°; C3-C4-C5-O6 -54°; C4-C5-O6-H17 -161°; C4-C5-C7-N8 175°; hydrogen bond O6-H···N8 2.17 Å,0.00
2,C1-C2-C3-C4 122°; C2-C3-C4-C5 77°; C3-C4-C5-O6 -65°; C4-C5-O6-H17 -160°; C4-C5-C7-N8 174°; hydrogen bond O6-H···N8 2.14 Å,0.96
3,C1-C2-C3-C4 1°; C2-C3-C4-C5 175°; C3-C4-C5-O6 -172°; C4-C5-O6-H17 -161°; C4-C5-C7-N8 173°; hydrogen bond O6-H···N8 2.15 Å,0.96
4,C1-C2-C3-C4 -123°; C2-C3-C4-C5 58°; C3-C4-C5-O6 -178°; C4-C5-O6-H17 -82°; C4-C5-C7-N8 65°; hydrogen bond O6-H···N8 2.25 Å,1.22
5,C1-C2-C3-C4 -119°; C2-C3-C4-C5 65°; C3-C4-C5-O6 -73°; C4-C5-O6-H17 61°; C4-C5-C7-N8 179°,1.28

## C=CCc1cc(CC=C)on1

conformer,shape,ΔE (kcal/mol)
1,C1-C2-C3-C4 -120°; C2-C3-C4-C5 60°; C5-C6-C7-C8 17°; C6-C7-C8-C9 -117°,0.00
2,C1-C2-C3-C4 119°; C2-C3-C4-C5 -59°; C5-C6-C7-C8 109°; C6-C7-C8-C9 -123°,0.38
3,C1-C2-C3-C4 -121°; C2-C3-C4-C5 57°; C5-C6-C7-C8 -101°; C6-C7-C8-C9 2°,0.40
4,C1-C2-C3-C4 119°; C2-C3-C4-C5 -59°; C5-C6-C7-C8 -102°; C6-C7-C8-C9 1°,0.40

## N=C(COc1ccccc1)OCCN

conformer,shape,ΔE (kcal/mol)
1,N1-C2-C3-O4 2°; C2-C3-O4-C5 180°; C3-O4-C5-C6 -180°; N1-C2-O11-C12 0°; C2-O11-C12-C13 -177°,0.00
2,N1-C2-C3-O4 0°; C2-C3-O4-C5 -180°; C3-O4-C5-C6 0°; N1-C2-O11-C12 0°; C2-O11-C12-C13 180°,0.82
3,N1-C2-C3-O4 -3°; C2-C3-O4-C5 180°; C3-O4-C5-C6 -2°; N1-C2-O11-C12 0°; C2-O11-C12-C13 -84°,0.92
4,N1-C2-C3-O4 -8°; C2-C3-O4-C5 -82°; C3-O4-C5-C6 -172°; N1-C2-O11-C12 -2°; C2-O11-C12-C13 -82°,0.95
5,N1-C2-C3-O4 -10°; C2-C3-O4-C5 -80°; C3-O4-C5-C6 -173°; N1-C2-O11-C12 0°; C2-O11-C12-C13 174°,1.59